Calculated enthalpies of homolysis of COC(=O)COC(=O)OCC(=O)O (gas phase, 298.15 K, machine-learned potential, ±0.6 kcal/mol):

bond,radicals formed,enthalpy of homolysis (kcal/mol)
C-O,[CH3] + [O]C(=O)COC(=O)OCC(=O)O,90.1
C-O,C[O] + O=[C]COC(=O)OCC(=O)O,100.6
C-C,CO[C]=O + [CH2]OC(=O)OCC(=O)O,91.5
C-O,[CH2]C(=O)OC + [O]C(=O)OCC(=O)O,84.7
C-O,COC(=O)C[O] + O=[C]OCC(=O)O,105.3
C-O,COC(=O)CO[C]=O + [O]CC(=O)O,104.3
C-O,COC(=O)COC([O])=O + [CH2]C(=O)O,84.1
C-C,[CH2]OC(=O)OCC(=O)OC + O=[C]O,90.2
C-O,COC(=O)COC(=O)OC[C]=O + [OH],109.2
C-H,[CH2]OC(=O)COC(=O)OCC(=O)O + [H],101.3
C-H,COC(=O)[CH]OC(=O)OCC(=O)O + [H],94.3
C-H,COC(=O)COC(=O)O[CH]C(=O)O + [H],94.4
O-H,COC(=O)COC(=O)OCC([O])=O + [H],111.5